Computed bond strengths (gas phase, 298.15 K, ±0.6 kcal/mol)

CSC1CCC(CCO)C1=O

bond	radicals formed	bond dissociation enthalpy (kcal/mol)
O-H	CSC1CCC(CC[O])C1=O + hydrogen atom ([H])	105.4
C-H	CSC1C[CH]C(CCO)C1=O + hydrogen atom ([H])	97.9
C-H	CSC1[CH]CC(CCO)C1=O + hydrogen atom ([H])	97.8
C-H	CSC1CCC([CH]CO)C1=O + hydrogen atom ([H])	97.2
C-O	[CH2]CC1CCC(SC)C1=O + hydroxyl radical ([OH])	94.8
C-H	[CH2]SC1CCC(CCO)C1=O + hydrogen atom ([H])	94.3
C-H	CSC1CCC(C[CH]O)C1=O + hydrogen atom ([H])	94.2
C-C	[CH2]C1CCC(SC)C1=O + [CH2]O	87.6
C-H	CSC1CC[C](CCO)C1=O + hydrogen atom ([H])	85.5
C-C	CSC1CC[CH]C1=O + [CH2]CO	82.2
C-H	CS[C]1CCC(CCO)C1=O + hydrogen atom ([H])	79.8
C-S	methyl radical ([CH3]) + O=C1C([S])CCC1CCO	75.4
C-S	C[S] + O=C1[CH]CCC1CCO	64.4

COC(=O)c1ccc2cc(C(C)(C)C)oc2c1

bond	radicals formed	bond dissociation enthalpy (kcal/mol)
C-H	COC(=O)c1ccc2[c]c(C(C)(C)C)oc2c1 + hydrogen atom ([H])	120.0
C-H	COC(=O)c1[c]c2oc(C(C)(C)C)cc2cc1 + hydrogen atom ([H])	115.9
C-H	COC(=O)c1[c]cc2cc(C(C)(C)C)oc2c1 + hydrogen atom ([H])	114.1
C-H	COC(=O)c1c[c]c2cc(C(C)(C)C)oc2c1 + hydrogen atom ([H])	113.6
C-C	COC(=O)c1ccc2c[c]oc2c1 + tert-butyl radical (C[C](C)C)	110.5
C-C	CO[C]=O + CC(C)(C)c1cc2cc[c]cc2o1	108.8
C-H	[CH2]C(C)(C)c1cc2ccc(C(=O)OC)cc2o1 + hydrogen atom ([H])	102.9
C-O	methoxy radical (C[O]) + CC(C)(C)c1cc2ccc([C]=O)cc2o1	100.1
C-H	[CH2]OC(=O)c1ccc2cc(C(C)(C)C)oc2c1 + hydrogen atom ([H])	99.0
C-O	methyl radical ([CH3]) + CC(C)(C)c1cc2ccc(C([O])=O)cc2o1	87.1
C-C	COC(=O)c1ccc2cc([C](C)C)oc2c1 + methyl radical ([CH3])	72.6